## Isomers (computed, gas phase, 298.15 K, from a machine-learned potential, ±0.011 eV)

### C8H9N3O3S

isomer: enthalpy above the lowest of these (eV)
COCOCc1snc(C#N)c1/C=N/O: 0.000
COCOCc1snc(C#N)c1/C=N\O: 0.063

### C9H14O2

CC(=O)[C@@H]1CO[C@@H](C2CC2)C1: 0.000
CC(=O)[C@@H]1CO[C@H](C2CC2)C1: 0.021

### C17H23BrOS3

OCc1ccc(SCS[C@@]23CCCC[C@H]2CCCS3)cc1Br: 0.000
OCc1ccc(SCS[C@@]23CCCC[C@@H]2CCCS3)cc1Br: 0.345

### C13H16NP

CP(C)[C@H]1C=C[C@H](c2ccncc2)C=C1: 0.000
CP(C)[C@H]1C=C[C@@H](c2ccncc2)C=C1: 0.002